## Bond dissociation enthalpies (calculated, isolated molecules, 298.15 K, ±2 kJ/mol)

### CN(C)c1cscc1[N+](=O)[O-]

bond: radicals formed; bond dissociation enthalpy (kJ/mol)
C-H: CN(C)c1cs[c]c1[N+](=O)[O-] + hydrogen atom ([H]); 501
C-H: CN(C)c1[c]scc1[N+](=O)[O-] + hydrogen atom ([H]); 485
C-N: C[N]C + O=[N+]([O-])c1[c]csc1; 401
C-H: [CH2]N(C)c1cscc1[N+](=O)[O-] + hydrogen atom ([H]); 385
C-N: methyl radical ([CH3]) + C[N]c1cscc1[N+](=O)[O-]; 299
C-N: CN(C)c1[c]csc1 + O=[N+][O-]; 294

### CCOC(=O)c1cccc(O)c1

C-H: CCOC(=O)c1[c]ccc(O)c1 + hydrogen atom ([H]); 480
C-H: CCOC(=O)c1[c]c(O)ccc1 + hydrogen atom ([H]); 480
C-H: CCOC(=O)c1cc[c]c(O)c1 + hydrogen atom ([H]); 477
C-H: CCOC(=O)c1c[c]cc(O)c1 + hydrogen atom ([H]); 473
C-O: CCOC(=O)c1c[c]ccc1 + hydroxyl radical ([OH]); 468
C-C: CCO[C]=O + Oc1c[c]ccc1; 450
C-H: [CH2]COC(=O)c1cccc(O)c1 + hydrogen atom ([H]); 431
C-O: CC[O] + O=[C]c1cccc(O)c1; 421
C-H: C[CH]OC(=O)c1cccc(O)c1 + hydrogen atom ([H]); 408
C-C: methyl radical ([CH3]) + [CH2]OC(=O)c1cccc(O)c1; 377
C-O: ethyl radical ([CH2]C) + [O]C(=O)c1cccc(O)c1; 376
O-H: CCOC(=O)c1cccc([O])c1 + hydrogen atom ([H]); 372

### O=CC(=S)Cc1ccco1

C-H: O=CC(=S)Cc1[c]cco1 + hydrogen atom ([H]); 505
C-H: O=CC(=S)Cc1cc[c]o1 + hydrogen atom ([H]); 502
C-H: O=CC(=S)Cc1c[c]co1 + hydrogen atom ([H]); 502
C-C: [CH2]C(=S)C=O + [c]1ccco1; 386
C-C: formyl radical ([CH]=O) + S=[C]Cc1ccco1; 326
C-H: O=CC(=S)[CH]c1ccco1 + hydrogen atom ([H]); 315
C-H: O=[C]C(=S)Cc1ccco1 + hydrogen atom ([H]); 303
C-C: O=C[C]=S + [CH2]c1ccco1; 275